# Calculated enthalpies of isomers of C7H11NO (isolated molecules, 298.15 K, from a machine-learned potential, ±0.8 kJ/mol)

isomer	ΔH relative to the lowest isomer listed (kJ/mol)
N#CC[C@H]1C[C@@H]1CCO	0.0
N#CC[C@H]1C[C@H]1CCO	10.2